Distorted molecules, calculated positions (Å) and forces (eV/Å, ±0.009). Atoms in the order of the SMILES, hydrogens last

**Cl[C@@H](CCOc1ccccc1)[C@H]1CO1**

Energy above the relaxed shape: 2.054 eV

27
positions, forces
Cl -2.229 -1.191 -1.964 0.333 0.278 -0.007
C -1.871 0.466 -1.369 -1.547 -0.587 2.304
C -0.498 0.899 -1.448 0.654 -0.392 -9.987
C 0.615 0.042 -1.142 0.571 -0.540 1.810
O 0.503 0.204 0.262 1.198 -0.922 1.486
C 1.391 -0.472 1.043 -0.009 0.020 0.326
C 1.269 -0.259 2.417 0.062 -0.055 0.047
C 2.127 -0.901 3.294 -0.032 0.026 0.001
C 3.116 -1.760 2.816 0.011 -0.010 -0.025
C 3.231 -1.965 1.450 -0.015 0.016 0.000
C 2.374 -1.325 0.553 -0.016 0.016 -0.010
C -2.913 1.385 -1.932 0.310 0.123 -0.149
C -4.113 1.703 -1.172 -0.022 -0.031 0.056
O -3.024 2.633 -1.252 -0.009 0.018 0.000
H -1.958 0.427 -0.286 -1.147 -0.364 0.353
H -0.342 1.925 -1.468 0.171 1.817 1.103
H -0.375 0.834 -2.860 -0.172 0.277 2.997
H 1.599 0.378 -1.481 -0.239 0.223 -0.147
H 0.491 -1.009 -1.411 -0.200 0.118 -0.136
H 0.498 0.410 2.771 0.001 0.000 -0.003
H 2.025 -0.730 4.356 0.002 -0.003 0.005
H 3.784 -2.259 3.501 0.000 0.000 0.000
H 3.993 -2.627 1.063 0.008 -0.008 0.001
H 2.483 -1.502 -0.506 0.005 -0.007 -0.015
H -2.941 1.451 -3.015 0.047 -0.009 0.013
H -5.011 2.010 -1.693 0.027 -0.010 -0.014
H -4.253 1.249 -0.200 0.007 0.003 -0.006

**O=C/C(Cc1ccc(C(F)(F)F)cc1)=N/O**

Energy above the relaxed shape: 0.408 eV

24
positions, forces
O -3.432 0.403 -1.285 -0.005 -0.030 -0.010
C -3.017 1.443 -0.829 -0.001 0.041 0.005
C -2.163 1.500 0.380 0.011 0.041 -0.022
C -1.755 0.238 1.077 -0.011 -0.011 0.008
C -0.463 -0.297 0.504 0.059 0.055 0.048
C 0.760 0.015 1.102 -0.043 0.050 0.089
C 1.946 -0.456 0.562 -0.411 0.148 0.162
C 1.919 -1.240 -0.587 -0.470 0.874 1.191
C 3.236 -1.646 -1.047 -0.210 -3.357 -4.552
F 3.924 -2.421 -0.249 0.413 0.275 1.071
F 3.999 -0.704 -1.539 0.447 0.914 0.577
F 3.050 -2.515 -2.217 -0.010 1.188 1.588
C 0.711 -1.556 -1.193 0.067 -0.134 -0.214
C -0.477 -1.083 -0.646 0.098 -0.022 0.014
N -1.831 2.699 0.697 -0.006 -0.041 0.011
O -1.019 2.736 1.818 0.002 0.017 -0.008
H -3.245 2.419 -1.282 0.003 -0.014 0.010
H -1.643 0.438 2.140 0.006 0.001 0.009
H -2.550 -0.491 0.930 0.000 -0.006 -0.003
H 0.775 0.630 1.991 -0.014 -0.003 -0.008
H 2.891 -0.218 1.031 0.000 0.014 0.018
H 0.694 -2.168 -2.082 0.047 0.011 0.020
H -1.422 -1.323 -1.114 0.027 -0.005 -0.008
H -0.872 3.678 1.939 0.003 -0.007 0.003